Calculated conformers (gas phase, atoms numbered as in the SMILES, hydrogens last, ±0.004 eV):

O=C(CO)CCF

conformer	shape	relative energy (eV)
1	O1-C2-C3-O4 1°; C2-C3-O4-H10 -1°; O1-C2-C5-C6 1°; C2-C5-C6-F7 -179°; hydrogen bond O4-H···O1 2.03 Å	0.000
2	O1-C2-C3-O4 4°; C2-C3-O4-H10 -5°; O1-C2-C5-C6 12°; C2-C5-C6-F7 180°; hydrogen bond O4-H···O1 2.04 Å	0.002
3	O1-C2-C3-O4 4°; C2-C3-O4-H10 -5°; O1-C2-C5-C6 147°; C2-C5-C6-F7 -61°; hydrogen bond O4-H···O1 2.02 Å	0.040
4	O1-C2-C3-O4 -176°; C2-C3-O4-H10 65°; O1-C2-C5-C6 87°; C2-C5-C6-F7 61°	0.091

C=C(O)/C=C/CC(=O)O

conformer	shape	relative energy (eV)
1	C1-C2-O3-H12 -2°; C1-C2-C4-C5 178°; C4-C5-C6-C7 129°; C5-C6-C7-O8 11°; C6-C7-O9-H17 -179°	0.000
2	C1-C2-O3-H12 -160°; C1-C2-C4-C5 -170°; C4-C5-C6-C7 130°; C5-C6-C7-O8 8°; C6-C7-O9-H17 -179°	0.047
3	C1-C2-O3-H12 0°; C1-C2-C4-C5 180°; C4-C5-C6-C7 1°; C5-C6-C7-O8 25°; C6-C7-O9-H17 -177°	0.049

C=C(O)/C=C\CC(=O)O

conformer	shape	relative energy (eV)
1	C1-C2-O3-H12 147°; C1-C2-C4-C5 160°; C4-C5-C6-C7 88°; C5-C6-C7-O8 -68°; C6-C7-O9-H17 -179°; hydrogen bond O3-H···O8 1.83 Å	0.000
2	C1-C2-O3-H12 0°; C1-C2-C4-C5 -179°; C4-C5-C6-C7 179°; C5-C6-C7-O8 0°; C6-C7-O9-H17 180°	0.065
3	C1-C2-O3-H12 149°; C1-C2-C4-C5 158°; C4-C5-C6-C7 100°; C5-C6-C7-O8 107°; C6-C7-O9-H17 179°	0.090
4	C1-C2-O3-H12 -1°; C1-C2-C4-C5 -178°; C4-C5-C6-C7 -92°; C5-C6-C7-O8 147°; C6-C7-O9-H17 -178°	0.138

COC[C@@H]1C=C1C(C)C

conformer	shape	relative energy (eV)
1	C1-O2-C3-C4 178°; O2-C3-C4-C5 146°; C5-C6-C7-C8 5°	0.000
2	C1-O2-C3-C4 177°; O2-C3-C4-C5 141°; C5-C6-C7-C8 125°	0.016
3	C1-O2-C3-C4 -177°; O2-C3-C4-C5 -83°; C5-C6-C7-C8 1°	0.033
4	C1-O2-C3-C4 -178°; O2-C3-C4-C5 -83°; C5-C6-C7-C8 118°	0.041
5	C1-O2-C3-C4 -177°; O2-C3-C4-C5 -83°; C5-C6-C7-C8 118°	0.042

CC#CCCN(C)C

conformer	shape	relative energy (eV)
1	C3-C4-C5-N6 -175°; C4-C5-N6-C7 169°	0.000
2	C3-C4-C5-N6 59°; C4-C5-N6-C7 -172°	0.038
3	C3-C4-C5-N6 180°; C4-C5-N6-C7 -64°	0.042
4	C3-C4-C5-N6 -87°; C4-C5-N6-C7 67°	0.044
5	C3-C4-C5-N6 78°; C4-C5-N6-C7 64°	0.083

CC(=O)N[C@@]1(NO)CCO1

conformer	shape	relative energy (eV)
1	C1-C2-N4-C5 179°; C2-N4-C5-N6 -69°; N4-C5-N6-O7 172°; C5-N6-O7-H16 111°	0.000
2	C1-C2-N4-C5 -171°; C2-N4-C5-N6 -179°; N4-C5-N6-O7 -69°; C5-N6-O7-H16 -48°; hydrogen bond O7-H···O10 2.20 Å	0.021
3	C1-C2-N4-C5 -176°; C2-N4-C5-N6 -178°; N4-C5-N6-O7 -69°; C5-N6-O7-H16 -49°; hydrogen bond O7-H···O10 2.20 Å	0.024
4	C1-C2-N4-C5 173°; C2-N4-C5-N6 -59°; N4-C5-N6-O7 -49°; C5-N6-O7-H16 -110°; hydrogen bond N6-H···O3 2.29 Å	0.033
5	C1-C2-N4-C5 -166°; C2-N4-C5-N6 -179°; N4-C5-N6-O7 -45°; C5-N6-O7-H16 -104°	0.064